Computed conformers (isolated molecules, atoms numbered as in the SMILES, hydrogens last, ±0.4 kJ/mol)

CC[C@@]1(/C(OC)=C(/NC)[P@](C)CN)NCCc2[nH]ncc21:

conformer	shape	relative energy (kJ/mol)
1	C1-C2-C3-C4 56°; C2-C3-C4-O5 39°; C3-C4-O5-C6 112°; C4-C7-N8-C9 -48°; C4-C7-P10-C11 -140°	0.00
2	C1-C2-C3-C4 -176°; C2-C3-C4-O5 -41°; C3-C4-O5-C6 -126°; C4-C7-N8-C9 49°; C4-C7-P10-C11 -112°; hydrogen bond N8-H···N13 1.97 Å	7.51
3	C1-C2-C3-C4 52°; C2-C3-C4-O5 -100°; C3-C4-O5-C6 -93°; C4-C7-N8-C9 89°; C4-C7-P10-C11 -150°	10.42
4	C1-C2-C3-C4 176°; C2-C3-C4-O5 41°; C3-C4-O5-C6 114°; C4-C7-N8-C9 -49°; C4-C7-P10-C11 -136°	12.02
5	C1-C2-C3-C4 68°; C2-C3-C4-O5 10°; C3-C4-O5-C6 93°; C4-C7-N8-C9 121°; C4-C7-P10-C11 -133°	14.46

CC[C@@]1(/C(OC)=C(\NC)[P@@](C)CN)NCCc2[nH]ncc21:

conformer	shape	relative energy (kJ/mol)
1	C1-C2-C3-C4 -61°; C2-C3-C4-O5 -81°; C3-C4-O5-C6 -99°; C4-C7-N8-C9 -129°; C4-C7-P10-C11 111°; hydrogen bond N8-H···N14 1.92 Å	0.00
2	C1-C2-C3-C4 64°; C2-C3-C4-O5 24°; C3-C4-O5-C6 82°; C4-C7-N8-C9 121°; C4-C7-P10-C11 -178°	6.50
3	C1-C2-C3-C4 -176°; C2-C3-C4-O5 -105°; C3-C4-O5-C6 89°; C4-C7-N8-C9 118°; C4-C7-P10-C11 157°; hydrogen bond N8-H···N14 2.11 Å	6.80
4	C1-C2-C3-C4 -63°; C2-C3-C4-O5 -81°; C3-C4-O5-C6 116°; C4-C7-N8-C9 -126°; C4-C7-P10-C11 117°; hydrogen bond N8-H···N14 1.92 Å	9.44
5	C1-C2-C3-C4 61°; C2-C3-C4-O5 30°; C3-C4-O5-C6 85°; C4-C7-N8-C9 -56°; C4-C7-P10-C11 -171°	11.91

CC[C@@]1(C)[C@@H]([C@H](O)[C@H](C)CC(F)(F)F)[C@H](S)N[C@H]1CO:

conformer	shape	relative energy (kJ/mol)
1	C1-C2-C3-C4 60°; C3-C5-C6-O7 -67°; C5-C6-O7-H31 169°; C5-C6-C8-C9 -169°; C6-C8-C10-C11 -177°; hydrogen bond O20-H···N17 2.16 Å	0.00
2	C1-C2-C3-C4 -41°; C3-C5-C6-O7 -65°; C5-C6-O7-H31 171°; C5-C6-C8-C9 -171°; C6-C8-C10-C11 -177°; hydrogen bond O20-H···N17 2.17 Å	4.74
3	C1-C2-C3-C4 40°; C3-C5-C6-O7 -50°; C5-C6-O7-H31 -174°; C5-C6-C8-C9 -174°; C6-C8-C10-C11 55°	10.41
4	C1-C2-C3-C4 177°; C3-C5-C6-O7 -55°; C5-C6-O7-H31 158°; C5-C6-C8-C9 -85°; C6-C8-C10-C11 69°	12.43
5	C1-C2-C3-C4 179°; C3-C5-C6-O7 -52°; C5-C6-O7-H31 74°; C5-C6-C8-C9 -174°; C6-C8-C10-C11 56°	18.81

CC[C@@]1(C)[C@H]([C@@H](O)[C@@H](C)CC(F)(F)F)[C@@H](S)N[C@@H]1CO:

conformer	shape	relative energy (kJ/mol)
1	C1-C2-C3-C4 -56°; C3-C5-C6-O7 58°; C5-C6-O7-H31 -174°; C5-C6-C8-C9 174°; C6-C8-C10-C11 -177°	0.00
2	C1-C2-C3-C4 -167°; C3-C5-C6-O7 53°; C5-C6-O7-H31 -176°; C5-C6-C8-C9 -51°; C6-C8-C10-C11 60°; hydrogen bond O20-H···N17 2.13 Å	3.96
3	C1-C2-C3-C4 -63°; C3-C5-C6-O7 -52°; C5-C6-O7-H31 -150°; C5-C6-C8-C9 79°; C6-C8-C10-C11 -69°	4.72
4	C1-C2-C3-C4 -172°; C3-C5-C6-O7 144°; C5-C6-O7-H31 49°; C5-C6-C8-C9 150°; C6-C8-C10-C11 151°	6.54
5	C1-C2-C3-C4 -62°; C3-C5-C6-O7 53°; C5-C6-O7-H31 50°; C5-C6-C8-C9 136°; C6-C8-C10-C11 73°; hydrogen bond O20-H···N17 2.16 Å	6.74